Distorted molecules: calculated positions (Å) and forces (eV/Å, ±0.009); atoms in the order of the SMILES, hydrogens last

# C=C[C@@H](S/C=C\COC)C(=C)C

Energy above the relaxed shape: 0.61 eV

atom x y z Fx Fy Fz
C1 -3.00 -1.67 -2.62 0.01 0.00 0.01
C2 -2.46 -0.98 -1.63 -0.01 0.01 -0.36
C3 -1.20 -1.39 -0.92 -0.21 0.92 -1.41
S4 0.05 -0.11 -1.36 0.17 0.17 -0.25
C5 1.38 -0.63 -0.34 -0.01 -0.04 0.01
C6 2.30 0.20 0.16 -0.02 0.03 -0.01
C7 2.30 1.68 -0.01 0.00 -0.02 -0.03
O8 2.78 2.26 1.19 0.01 0.03 0.02
C9 2.83 3.66 1.09 0.03 -0.01 0.04
C10 -1.40 -1.40 0.51 1.85 -7.47 3.43
C11 -1.08 -2.68 1.16 -0.93 3.91 -2.01
C12 -1.83 -0.32 1.34 -0.63 1.94 0.25
H13 -2.54 -2.59 -2.98 -0.01 0.01 0.00
H14 -3.91 -1.35 -3.11 -0.02 -0.01 0.01
H15 -2.93 -0.06 -1.29 0.00 0.02 0.01
H16 -0.86 -2.33 -1.33 -0.04 -0.01 0.28
H17 1.45 -1.70 -0.18 0.00 0.02 0.01
H18 3.13 -0.22 0.71 0.00 -0.01 0.01
H19 2.94 1.98 -0.84 -0.01 -0.01 0.00
H20 1.28 2.03 -0.23 0.01 0.00 0.00
H21 3.22 4.04 2.03 -0.01 -0.01 -0.02
H22 3.49 3.97 0.28 0.00 0.00 -0.01
H23 1.84 4.08 0.92 -0.03 0.01 -0.01
H24 -1.19 -2.80 2.23 -0.05 0.13 0.00
H25 -0.74 -3.53 0.59 -0.02 0.10 -0.09
H26 -1.16 0.52 1.18 -0.10 0.28 0.14
H27 -1.87 -0.54 2.40 0.08 -0.24 -0.16
H28 -2.83 0.00 1.02 -0.08 0.26 0.14

# C#CCCSSCF

Energy above the relaxed shape: 2.43 eV

atom x y z Fx Fy Fz
C1 2.06 -3.02 -0.39 -7.66 4.60 0.79
C2 0.93 -2.36 -0.28 12.29 -7.55 -1.32
C3 -0.13 -1.61 -0.08 -5.79 6.30 -0.43
C4 0.14 -0.33 0.90 -6.06 -5.07 3.38
S5 -1.49 0.79 1.10 2.08 -2.26 1.86
S6 -1.83 1.54 -0.64 -0.02 0.12 -2.20
C7 -0.72 2.90 -0.59 1.66 2.11 0.81
F8 0.74 2.61 -0.76 -2.73 0.10 0.09
H9 2.90 -3.62 -0.39 1.02 -0.72 -0.13
H10 -0.98 -2.19 0.25 -0.21 0.14 0.31
H11 -0.46 -1.11 -1.08 0.40 -0.87 1.49
H12 0.93 0.15 0.57 3.87 2.88 -1.34
H13 0.22 -0.80 2.01 0.18 1.49 -2.47
H14 -1.01 3.65 -1.41 0.60 -1.00 1.24
H15 -0.82 3.30 0.50 0.38 -0.25 -2.08